Calculated bond dissociation enthalpy by substituent (isolated molecules, 298.15 K, ±2 kJ/mol)

| substituent | molecule | product | bond dissociation enthalpy (kJ/mol) |
| --- | --- | --- | --- |
| dimethylamino | CCc1nccc(N(C)C)n1 | CCc1nc[c]c(N(C)C)n1 + [H] | 471 |
| isopropyl | CCc1nccc(C(C)C)n1 | CCc1nc[c]c(C(C)C)n1 + [H] | 478 |
| H | CCc1ncccn1 | CCc1nc[c]cn1 + [H] | 479 |
| bromo | CCc1nccc(Br)n1 | CCc1nc[c]c(Br)n1 + [H] | 484 |
| methoxycarbonyl | CCc1nccc(C(=O)OC)n1 | CCc1nc[c]c(C(=O)OC)n1 + [H] | 487 |

| substituent | molecule | product | bond dissociation enthalpy (kJ/mol) |
| --- | --- | --- | --- |
| H | O=S(=O)(NCBr)c1ccccc1 | O=S(=O)(NCBr)c1[c]cccc1 + [H] | 478 |
| carboxy | O=C(O)c1cccc(S(=O)(=O)NCBr)c1 | O=C(O)c1cc[c]c(S(=O)(=O)NCBr)c1 + [H] | 479 |
| methyl | Cc1cccc(S(=O)(=O)NCBr)c1 | Cc1cc[c]c(S(=O)(=O)NCBr)c1 + [H] | 479 |
| ethynyl | C#Cc1cccc(S(=O)(=O)NCBr)c1 | C#Cc1cc[c]c(S(=O)(=O)NCBr)c1 + [H] | 479 |
| hydroxy | O=S(=O)(NCBr)c1cccc(O)c1 | O=S(=O)(NCBr)c1[c]ccc(O)c1 + [H] | 482 |

| substituent | molecule | product | bond dissociation enthalpy (kJ/mol) |
| --- | --- | --- | --- |
| H | phenyl azide, [N-]=[N+]=Nc1ccccc1 | [N-]=[N+]=Nc1c[c]ccc1 + [H] | 472 |
| acetamido | CC(=O)Nc1ccc(N=[N+]=[N-])cc1 | CC(=O)Nc1[c]cc(N=[N+]=[N-])cc1 + [H] | 474 |
| bromo | [N-]=[N+]=Nc1ccc(Br)cc1 | [N-]=[N+]=Nc1c[c]c(Br)cc1 + [H] | 478 |
| chloro | [N-]=[N+]=Nc1ccc(Cl)cc1 | [N-]=[N+]=Nc1c[c]c(Cl)cc1 + [H] | 480 |
| formyl | [N-]=[N+]=Nc1ccc(C=O)cc1 | [N-]=[N+]=Nc1c[c]c(C=O)cc1 + [H] | 482 |